Bond strengths of COC(=O)N(C(=O)c1cccc2ncsc12)C1CCCCCS1, computed (gas phase, 298.15 K, from a machine-learned potential, ±3 kJ/mol)

bond: radicals formed, bond dissociation enthalpy (kJ/mol)
- C-O: methyl radical ([CH3]) + [O]C(=O)N(C(=O)c1cccc2ncsc12)C1CCCCCS1, 363
- C-O: methoxy radical (C[O]) + O=[C]N(C(=O)c1cccc2ncsc12)C1CCCCCS1, 401
- C-N: CO[C]=O + O=C([N]C1CCCCCS1)c1cccc2ncsc12, 377
- C-N: COC(=O)[N]C1CCCCCS1 + O=[C]c1cccc2ncsc12, 378
- C-C: COC(=O)N([C]=O)C1CCCCCS1 + [c]1cccc2ncsc12, 412
- C-N: COC(=O)[N]C(=O)c1cccc2ncsc12 + [CH]1CCCCCS1, 357
- C-H: [CH2]OC(=O)N(C(=O)c1cccc2ncsc12)C1CCCCCS1 + hydrogen atom ([H]), 418
- C-H: COC(=O)N(C(=O)c1[c]ccc2ncsc12)C1CCCCCS1 + hydrogen atom ([H]), 473
- C-H: COC(=O)N(C(=O)c1c[c]cc2ncsc12)C1CCCCCS1 + hydrogen atom ([H]), 474
- C-H: COC(=O)N(C(=O)c1cc[c]c2ncsc12)C1CCCCCS1 + hydrogen atom ([H]), 480
- C-H: COC(=O)N(C(=O)c1cccc2n[c]sc12)C1CCCCCS1 + hydrogen atom ([H]), 462
- C-H: COC(=O)N([C]1CCCCCS1)C(=O)c1cccc2ncsc12 + hydrogen atom ([H]), 378
- C-H: COC(=O)N(C(=O)c1cccc2ncsc12)C1[CH]CCCCS1 + hydrogen atom ([H]), 401
- C-H: COC(=O)N(C(=O)c1cccc2ncsc12)C1C[CH]CCCS1 + hydrogen atom ([H]), 406
- C-H: COC(=O)N(C(=O)c1cccc2ncsc12)C1CC[CH]CCS1 + hydrogen atom ([H]), 413
- C-H: COC(=O)N(C(=O)c1cccc2ncsc12)C1CCC[CH]CS1 + hydrogen atom ([H]), 406
- C-H: COC(=O)N(C(=O)c1cccc2ncsc12)C1CCCC[CH]S1 + hydrogen atom ([H]), 396